Conformers, calculated (gas phase, atoms numbered as in the SMILES, hydrogens last, from a machine-learned potential, ±0.004 eV)

CO[C@@H]1C=C(OC(C)=O)C1

conformer	shape	energy above the lowest (eV)
1	C1-O2-C3-C4 177°; C4-C5-O6-C7 0°; C5-O6-C7-C8 -180°	0.000
2	C1-O2-C3-C4 -73°; C4-C5-O6-C7 -2°; C5-O6-C7-C8 -180°	0.002
3	C1-O2-C3-C4 41°; C4-C5-O6-C7 -3°; C5-O6-C7-C8 179°	0.039
4	C1-O2-C3-C4 176°; C4-C5-O6-C7 -180°; C5-O6-C7-C8 177°	0.049
5	C1-O2-C3-C4 42°; C4-C5-O6-C7 -157°; C5-O6-C7-C8 -175°	0.082

C#C/C=C/C=C\OC(F)(F)F

conformer	shape	energy above the lowest (eV)
1	C3-C4-C5-C6 -180°; C5-C6-O7-C8 -179°; C6-O7-C8-F9 60°	0.000
2	C3-C4-C5-C6 -1°; C5-C6-O7-C8 180°; C6-O7-C8-F9 60°	0.106
3	C3-C4-C5-C6 180°; C5-C6-O7-C8 0°; C6-O7-C8-F9 -61°	0.230

16
C#C/C=C/C=C\OC(F)(F)F conformer 1, 0.000 eV
C -2.7401 -0.6490 3.4286
C -2.3824 -0.7077 2.2761
C -1.9919 -0.7933 0.9126
C -0.8227 -0.3169 0.4449
C -0.4534 -0.4166 -0.9491
C 0.6905 0.0367 -1.4653
O 1.6212 0.6515 -0.6452
C 2.7378 1.0913 -1.2590
F 2.4690 1.9949 -2.2019
F 3.5103 1.6445 -0.3486
F 3.4091 0.1017 -1.8490
H -3.0474 -0.5932 4.4431
H -2.6875 -1.2709 0.2327
H -0.1287 0.1597 1.1237
H -1.1411 -0.8892 -1.6363
H 0.9570 -0.0435 -2.5073

16
C#C/C=C/C=C\OC(F)(F)F conformer 2, 0.106 eV
C -3.5145 -2.2379 0.1240
C -2.5133 -1.5620 0.1498
C -1.3272 -0.7769 0.1496
C -0.9992 0.0152 1.1910
C 0.1727 0.8650 1.3152
C 1.1829 1.0414 0.4604
O 1.2226 0.3700 -0.7473
C 2.2940 0.6299 -1.5277
F 3.4396 0.3107 -0.9277
F 2.3711 1.9178 -1.8590
F 2.1745 -0.0859 -2.6258
H -4.3960 -2.8287 0.1065
H -0.6980 -0.8394 -0.7252
H -1.6750 0.0332 2.0360
H 0.2546 1.4436 2.2239
H 2.0114 1.7038 0.6563

16
C#C/C=C/C=C\OC(F)(F)F conformer 3, 0.230 eV
C -2.9373 -0.0323 -2.7412
C -1.8051 0.1080 -2.3440
C -0.4643 0.2805 -1.9063
C -0.0773 0.1015 -0.6279
C 1.3065 0.2937 -0.2476
C 1.9696 0.1986 0.9122
O 1.5798 -0.1234 2.1979
C 0.3104 -0.4254 2.5256
F -0.5335 0.5747 2.2767
F -0.1387 -1.5044 1.8862
F 0.2890 -0.6728 3.8207
H -3.9366 -0.1574 -3.0769
H 0.2632 0.5699 -2.6553
H -0.8195 -0.1859 0.0974
H 1.9661 0.5778 -1.0593
H 3.0279 0.3970 0.9416

OCCC(O)(O)CCF

conformer	shape	energy above the lowest (eV)
1	H10-O1-C2-C3 -46°; O1-C2-C3-C4 71°; C2-C3-C4-O5 -176°; C3-C4-O5-H15 60°; C3-C4-O6-H16 168°; hydrogen bond O1-H···O6 1.98 Å	0.000
2	H10-O1-C2-C3 -170°; O1-C2-C3-C4 63°; C2-C3-C4-O5 53°; C3-C4-O5-H15 -172°; C3-C4-O6-H16 40°; hydrogen bond O6-H···O1 1.91 Å	0.041
3	H10-O1-C2-C3 171°; O1-C2-C3-C4 -62°; C2-C3-C4-O5 -54°; C3-C4-O5-H15 162°; C3-C4-O6-H16 -39°; hydrogen bond O6-H···O1 1.89 Å	0.053
4	H10-O1-C2-C3 -46°; O1-C2-C3-C4 71°; C2-C3-C4-O5 -60°; C3-C4-O5-H15 -177°; C3-C4-O6-H16 50°; hydrogen bond O1-H···O5 2.00 Å	0.077
5	H10-O1-C2-C3 177°; O1-C2-C3-C4 76°; C2-C3-C4-O5 61°; C3-C4-O5-H15 -168°; C3-C4-O6-H16 -66°	0.079